Conformers of CP(C)C(O)(O)CCO, computed (isolated molecules, atoms numbered as in the SMILES, hydrogens last, machine-learned potential, ±0.1 kcal/mol):

conformer  shape                                                                                                                         ΔE (kcal/mol)
1          C1-P2-C4-O5 -66°; P2-C4-O5-H16 163°; P2-C4-O6-H17 59°; P2-C4-C7-C8 176°; C4-C7-C8-O9 65°; hydrogen bond O5-H···O9 1.89 Å      0.00
2          C1-P2-C4-O5 -44°; P2-C4-O5-H16 -72°; P2-C4-O6-H17 -158°; P2-C4-C7-C8 -178°; C4-C7-C8-O9 -63°; hydrogen bond O6-H···O9 1.90 Å  0.29
3          C1-P2-C4-O5 -49°; P2-C4-O5-H16 160°; P2-C4-O6-H17 74°; P2-C4-C7-C8 172°; C4-C7-C8-O9 64°; hydrogen bond O5-H···O9 1.89 Å      0.32
4          C1-P2-C4-O5 -65°; P2-C4-O5-H16 180°; P2-C4-O6-H17 54°; P2-C4-C7-C8 175°; C4-C7-C8-O9 -75°; hydrogen bond O9-H···O6 1.99 Å     1.67
5          C1-P2-C4-O5 168°; P2-C4-O5-H16 86°; P2-C4-O6-H17 89°; P2-C4-C7-C8 -54°; C4-C7-C8-O9 -61°; hydrogen bond O5-H···O9 1.90 Å      1.75